Distorted molecules, calculated positions (pm) and forces (nN, ±0.014). Atoms in the order of the SMILES, hydrogens last

O=C/C=C/C(=O)OCOc1ccccc1

Energy above the relaxed shape: 61 zJ

O1: at (88.2, 413.5, -293.2); force (-0.795, -2.973, -0.240)
C2: at (53.9, 300.4, -331.2); force (1.740, 4.683, 0.618)
C3: at (72.4, 178.7, -255.8); force (-0.447, -0.066, 0.732)
C4: at (27.7, 64.9, -308.4); force (2.365, -1.598, 3.378)
C5: at (42.7, -67.5, -241.0); force (-1.896, -2.105, -0.371)
O6: at (-1.8, -171.3, -288.8); force (1.476, 2.561, 1.141)
O7: at (102.0, -59.7, -118.1); force (-0.461, 1.868, -1.841)
C8: at (104.6, -175.4, -41.4); force (0.324, -2.318, 0.396)
O9: at (-14.0, -197.5, 29.3); force (0.709, -0.515, -2.031)
C10: at (-41.3, -117.1, 134.4); force (0.481, -0.614, 0.354)
C11: at (36.1, -9.2, 171.9); force (-1.375, 1.368, 1.375)
C12: at (-3.2, 64.1, 287.1); force (0.316, -1.579, -2.040)
C13: at (-113.2, 23.8, 361.3); force (0.216, 0.752, 0.808)
C14: at (-187.8, -87.9, 323.2); force (0.079, -0.597, -0.479)
C15: at (-149.5, -159.1, 208.2); force (-2.942, -0.751, 1.959)
H16: at (13.5, 293.6, -430.7); force (-0.760, -0.675, -0.987)
H17: at (115.3, 184.1, -157.0); force (0.123, 0.040, 0.085)
H18: at (-9.4, 59.8, -404.1); force (-1.599, -0.128, -3.151)
H19: at (188.0, -160.9, 28.5); force (-0.230, -0.338, -0.386)
H20: at (117.2, -262.8, -108.4); force (-0.062, 0.788, 0.996)
H21: at (113.9, 25.2, 107.2); force (0.625, 0.309, 0.035)
H22: at (54.1, 151.7, 309.5); force (0.122, 0.501, 0.618)
H23: at (-138.0, 81.5, 450.5); force (-0.185, -0.409, -0.423)
H24: at (-274.1, -120.8, 383.4); force (0.923, 0.336, -0.719)
H25: at (-208.9, -248.8, 178.4); force (1.255, 1.455, 0.176)

C=C[C@H]1CC[C@@H](S)C1=O

Energy above the relaxed shape: 224 zJ

C1: at (-51.9, 268.2, -65.0); force (-0.001, -0.087, 0.070)
C2: at (51.1, 184.2, -57.5); force (0.039, 0.231, -0.143)
C3: at (55.1, 61.5, 27.8); force (0.770, -0.321, -0.788)
C4: at (-74.7, 12.2, 91.1); force (-0.096, -0.192, -0.015)
C5: at (-46.4, -135.6, 121.1); force (0.038, 0.169, 0.086)
C6: at (33.0, -184.1, -0.1); force (1.050, 0.347, -0.649)
S7: at (-82.7, -229.3, -133.2); force (-0.059, 0.061, -0.103)
C8: at (109.3, -60.5, -46.4); force (8.648, -0.072, -7.891)
O9: at (216.5, -60.3, -143.6); force (-10.482, -0.066, 9.495)
H10: at (-48.1, 354.8, -129.3); force (0.020, 0.004, -0.001)
H11: at (-142.4, 253.0, -7.9); force (-0.024, -0.001, -0.001)
H12: at (140.4, 202.1, -116.3); force (-0.018, -0.054, 0.029)
H13: at (128.9, 77.3, 107.8); force (0.028, 0.002, 0.005)
H14: at (-156.0, 20.5, 18.9); force (0.020, 0.010, -0.004)
H15: at (-102.2, 68.3, 180.1); force (0.063, 0.000, -0.027)
H16: at (16.3, -144.4, 209.9); force (-0.001, 0.001, -0.019)
H17: at (-136.8, -193.8, 138.4); force (0.023, -0.017, -0.067)
H18: at (100.2, -267.2, 19.7); force (-0.033, -0.016, -0.002)
H19: at (8.1, -226.8, -231.5); force (0.017, 0.000, 0.026)